Calculated bond strengths (isolated molecules, 298.15 K, from a machine-learned potential, ±0.5 kcal/mol)

CNC(=O)OCC(F)(F)F:

bond: radicals formed; bond dissociation enthalpy (kcal/mol)
C-F: CNC(=O)OC[C](F)F + [F] (fluorine atom); 127.1
N-H: C[N]C(=O)OCC(F)(F)F + [H] (hydrogen atom); 108.4
C-N: C[NH] + O=[C]OCC(F)(F)F; 103.7
C-O: CN[C]=O + [O]CC(F)(F)F; 99.6
C-H: CNC(=O)O[CH]C(F)(F)F + [H] (hydrogen atom); 99.2
C-C: [CH2]OC(=O)NC + F[C](F)F; 96.6
C-N: [CH3] (methyl radical) + [NH]C(=O)OCC(F)(F)F; 96.6
C-H: [CH2]NC(=O)OCC(F)(F)F + [H] (hydrogen atom); 94.6
C-O: CNC([O])=O + [CH2]C(F)(F)F; 88.2

CNC(=O)OCC1CC1:

C-H: CNC(=O)OCC1[CH]C1 + [H] (hydrogen atom); 109.0
N-H: C[N]C(=O)OCC1CC1 + [H] (hydrogen atom); 107.3
C-H: CNC(=O)OC[C]1CC1 + [H] (hydrogen atom); 107.3
C-N: C[NH] + O=[C]OCC1CC1; 101.2
C-O: CN[C]=O + [O]CC1CC1; 99.1
C-C: [CH2]OC(=O)NC + [CH]1CC1; 98.7
C-H: CNC(=O)O[CH]C1CC1 + [H] (hydrogen atom); 96.6
C-N: [CH3] (methyl radical) + [NH]C(=O)OCC1CC1; 95.0
C-H: [CH2]NC(=O)OCC1CC1 + [H] (hydrogen atom); 93.9
C-O: CNC([O])=O + [CH2]C1CC1; 87.0

CNC(=O)OCC=O:

N-H: C[N]C(=O)OCC=O + [H] (hydrogen atom); 107.4
C-N: C[NH] + O=[C]OCC=O; 103.6
C-O: CN[C]=O + [O]CC=O; 99.5
C-N: [CH3] (methyl radical) + [NH]C(=O)OCC=O; 95.6
C-H: [CH2]NC(=O)OCC=O + [H] (hydrogen atom); 94.5
C-H: CNC(=O)OC[C]=O + [H] (hydrogen atom); 89.4
C-H: CNC(=O)O[CH]C=O + [H] (hydrogen atom); 87.3
C-C: [CH2]OC(=O)NC + [CH]=O (formyl radical); 80.9
C-O: CNC([O])=O + [CH2]C=O; 80.2

CNC(=O)OCF:

C-F: [CH2]OC(=O)NC + [F] (fluorine atom); 115.8
N-H: C[N]C(=O)OCF + [H] (hydrogen atom); 108.5
C-N: C[NH] + O=[C]OCF; 102.8
C-H: CNC(=O)O[CH]F + [H] (hydrogen atom); 101.8
C-N: [CH3] (methyl radical) + [NH]C(=O)OCF; 96.6
C-O: CN[C]=O + [O]CF; 94.9
C-O: CNC([O])=O + [CH2]F; 94.8
C-H: [CH2]NC(=O)OCF + [H] (hydrogen atom); 94.6

CNC(=O)OCN:

N-H: C[N]C(=O)OCN + [H] (hydrogen atom); 106.5
N-H: CNC(=O)OC[NH] + [H] (hydrogen atom); 103.8
C-N: C[NH] + NCO[C]=O; 100.7
C-O: CN[C]=O + NC[O]; 99.1
C-H: CNC(=O)O[CH]N + [H] (hydrogen atom); 97.8
C-N: [CH3] (methyl radical) + [NH]C(=O)OCN; 94.1
C-H: [CH2]NC(=O)OCN + [H] (hydrogen atom); 92.7
C-N: [CH2]OC(=O)NC + [NH2] (amino radical); 90.9
C-O: CNC([O])=O + [CH2]N; 87.7

CNC(=O)OCN(C)C:

N-H: C[N]C(=O)OCN(C)C + [H] (hydrogen atom); 107.5
C-N: C[NH] + CN(C)CO[C]=O; 99.7
C-O: CN[C]=O + CN(C)C[O]; 99.3
C-H: CNC(=O)O[CH]N(C)C + [H] (hydrogen atom); 96.8
C-H: [CH2]NC(=O)OCN(C)C + [H] (hydrogen atom); 94.6
C-N: [CH3] (methyl radical) + CN(C)COC([NH])=O; 94.6
C-H: [CH2]N(C)COC(=O)NC + [H] (hydrogen atom); 93.4
C-O: CNC([O])=O + [CH2]N(C)C; 85.6
C-N: [CH2]OC(=O)NC + C[N]C; 83.7
C-N: C[N]COC(=O)NC + [CH3] (methyl radical); 82.3